**Heats of reaction (computed, gas phase, 298.15 K, from a machine-learned potential, ±0.03 eV)**

reaction: ΔH (eV) | ΔG (eV) | log10 K
NC(=O)C1CCCC1O[N+](=O)[O-] + C (methane) = CC1CCCC1O[N+](=O)[O-] + NC=O (formamide): 0.421 | 0.296 | -5.0
NC(=O)C1CCCC1O[N+](=O)[O-] + O (water) = N (ammonia) + O=C(O)C1CCCC1O[N+](=O)[O-]: 0.111 | 0.108 | -1.8
NC(=O)C1CCCC1O[N+](=O)[O-] + O (water) = NC(=O)C1CCCC1O + O[N+](=O)[O-] (nitric acid): 0.236 | 0.152 | -2.6
NC(=O)C1CCCC1O[N+](=O)[O-] + ClCl (chlorine) = NC(=O)C1CCC(Cl)C1O[N+](=O)[O-] + Cl (hydrogen chloride): -1.209 | -1.178 | 19.9
NC(=O)C1CCCC1O[N+](=O)[O-] + ClCl (chlorine) = NC(=O)C1(Cl)CCCC1O[N+](=O)[O-] + Cl (hydrogen chloride): -1.206 | -1.153 | 19.5
NC(=O)C1CCCC1[N+](=O)[O-] + ClCl (chlorine) = NC(=O)C1C(Cl)CCC1[N+](=O)[O-] + Cl (hydrogen chloride): -1.294 | -1.264 | 21.4
NC(=O)C1CCCC1[N+](=O)[O-] + 3 [H][H] (hydrogen) = NC(=O)C1CCCC1N + 2 O (water): -4.509 | -4.368 | 73.8
NC(=O)C1CCCC1[N+](=O)[O-] + O (water) = N (ammonia) + O=C(O)C1CCCC1[N+](=O)[O-]: 0.135 | 0.123 | -2.1
NC(=O)C1CCCC1[N+](=O)[O-] + C (methane) = CC1CCCC1[N+](=O)[O-] + NC=O (formamide): 0.401 | 0.278 | -4.7
NC(=O)C1CCCC1[N+](=O)[O-] + ClCl (chlorine) = NC(=O)C1CCC(Cl)C1[N+](=O)[O-] + Cl (hydrogen chloride): -1.233 | -1.202 | 20.3
NC1CCCC1Br + N (ammonia) = NC1CCCC1N + Br (hydrogen bromide): 0.246 | 0.248 | -4.2
NC1CCCC1Br + Cl (hydrogen chloride) = NC1CCCC1Cl + Br (hydrogen bromide): 0.086 | 0.080 | -1.4
NC1CCCC1Br + ClCl (chlorine) = NC1CCCC1(Cl)Br + Cl (hydrogen chloride): -1.276 | -1.240 | 21.0
NC1CCCC1Br = NC1=CCCC1 + Br (hydrogen bromide): 0.522 | 0.042 | -0.7
NC1CCCC1Br = NC1C=CCC1 + Br (hydrogen bromide): 0.755 | 0.280 | -4.7
NC1CCCC1Br + ClCl (chlorine) = NC1C(Cl)CCC1Br + Cl (hydrogen chloride): -1.336 | -1.319 | 22.3
NC1CCCC1C(=O)O + CN (methylamine) = CNC(=O)C1CCCC1N + O (water): -0.340 | -0.320 | 5.4
NC1CCCC1C(=O)O + ClCl (chlorine) = NC1(Cl)CCCC1C(=O)O + Cl (hydrogen chloride): -1.547 | -1.516 | 25.6
NC1CCCC1C(=O)O = NC1CCCC1 (aminocyclopentane) + O=C=O (carbon dioxide): -0.155 | -0.648 | 10.9
NC1CCCC1C(=O)O + CO (methanol) = COC(=O)C1CCCC1N + O (water): -0.179 | -0.159 | 2.7
NC1CCCC1C(=O)O + C (methane) = CC1CCCC1N + O=CO (formic acid): 0.480 | 0.358 | -6.0
NC1CCCC1C(=O)O + ClCl (chlorine) = NC1C(Cl)CCC1C(=O)O + Cl (hydrogen chloride): -1.368 | -1.338 | 22.6